# Computed reaction thermochemistry (isolated molecules, 298.15 K, ±0.7 kcal/mol)

| reaction | type | reaction enthalpy (kcal/mol) |
| --- | --- | --- |
| CN(C)C(=C=O)Cc1ccc(C#N)cc1Cl + hydrogen chloride (Cl) ⇌ CN(C)C(=C=O)Cc1ccc(C#N)cc1 + chlorine (ClCl) | reverse of the chlorination of the aromatic ring | 28.2 |
| CN(C)C(=C=O)Cc1ccc(C#N)cc1[N+](=O)[O-] + water (O) ⇌ CN(C)C(=C=O)Cc1ccc(C#N)cc1 + nitric acid (O[N+](=O)[O-]) | reverse of the nitration of the aromatic ring with nitric acid | 27.3 |
| N#CC1(Cl)CC(F)N1CN + hydrogen chloride (Cl) ⇌ N#CC1CC(F)N1CN + chlorine (ClCl) | reverse of the chlorination of a saturated carbon | 29.0 |
| hydrogen cyanide (C#N) + CC1CC(F)N1CN ⇌ N#CC1CC(F)N1CN + methane (C) | reverse of the exchange of groups with methane | -5.1 |
| CNCC(C)C + O=C(O)CBr ⇌ CC(C)CN(C)C(=O)CBr + water (O) | reverse of the hydrolysis of the C(=O)-N bond | -9.4 |
| CC(C)CN(C)C(=O)CN + hydrogen bromide (Br) ⇌ CC(C)CN(C)C(=O)CBr + ammonia (N) | reverse of the exchange of bromine for amino | -2.6 |
| CCCCC(=O)OC + dimethyl ether (COC) ⇌ COCCCCC(=O)OC + methane (C) | reverse of the exchange of groups with methane | -5.3 |
| methanol (CO) + COCCCCC(=O)O ⇌ COCCCCC(=O)OC + water (O) | reverse of the hydrolysis of the C(=O)-O bond | -4.1 |
| CC(O)(C#N)C1CCCC(C(N)=O)N1 ⇌ CC(=O)C1CCCC(C(N)=O)N1 + hydrogen cyanide (C#N) | reverse of the addition of hydrogen cyanide to the carbonyl group | 10.8 |
| CC(=O)C1CCCC(C(=O)O)N1 + ammonia (N) ⇌ CC(=O)C1CCCC(C(N)=O)N1 + water (O) | reverse of the hydrolysis of the C(=O)-N bond | -2.6 |
| C=Cc1ccc(S(=O)(=O)CCl)o1 + hydrogen chloride (Cl) ⇌ C=Cc1ccc(S(C)(=O)=O)o1 + chlorine (ClCl) | reverse of the chlorination of a saturated carbon | 22.9 |
| C=Cc1oc(S(C)(=O)=O)cc1Cl + hydrogen chloride (Cl) ⇌ C=Cc1ccc(S(C)(=O)=O)o1 + chlorine (ClCl) | reverse of the chlorination of the aromatic ring | 25.8 |